Enthalpies of isomers of C19H26N2O2 (calculated, isolated molecules, 298.15 K, machine-learned potential, ±1.4 kJ/mol)

isomer,ΔH relative to the lowest isomer listed (kJ/mol)
C[C@H]1C[C@H](C(=O)N[C@@H]2CNCc3ccccc32)[C@H]2CCCO[C@H]21,0
C[C@H]1C[C@H](C(=O)N[C@H]2CNCc3ccccc32)[C@H]2CCCO[C@@H]21,0
C[C@H]1C[C@H](C(=O)N[C@@H]2CNCc3ccccc32)[C@H]2CCCO[C@@H]21,2
C[C@H]1C[C@H](C(=O)N[C@@H]2CNCc3ccccc32)[C@@H]2CCCO[C@@H]21,5